# Conformers, calculated (isolated molecules, atoms numbered as in the SMILES, hydrogens last, ±0.4 kJ/mol)

## [SiH3]CC(=S)OCOc1ccccc1

conformer: shape, energy above the lowest (kJ/mol)
- 1: Si1-C2-C3-S4 85°; C2-C3-O5-C6 178°; C3-O5-C6-O7 -178°; O5-C6-O7-C8 78°; C6-O7-C8-C9 170°, 0.0
- 2: Si1-C2-C3-S4 -87°; C2-C3-O5-C6 -177°; C3-O5-C6-O7 177°; O5-C6-O7-C8 -77°; C6-O7-C8-C9 8°, 0.0
- 3: Si1-C2-C3-S4 92°; C2-C3-O5-C6 172°; C3-O5-C6-O7 -79°; O5-C6-O7-C8 -74°; C6-O7-C8-C9 -169°, 0.9
- 4: Si1-C2-C3-S4 -107°; C2-C3-O5-C6 -175°; C3-O5-C6-O7 163°; O5-C6-O7-C8 -75°; C6-O7-C8-C9 -178°, 1.2
- 5: Si1-C2-C3-S4 91°; C2-C3-O5-C6 176°; C3-O5-C6-O7 -176°; O5-C6-O7-C8 -77°; C6-O7-C8-C9 -171°, 1.6

## [SiH3]CC(=S)OCc1ccccc1

- 1: Si1-C2-C3-S4 -92°; C2-C3-O5-C6 -172°; C3-O5-C6-C7 80°; O5-C6-C7-C8 55°, 0.0
- 2: Si1-C2-C3-S4 -90°; C2-C3-O5-C6 -176°; C3-O5-C6-C7 175°; O5-C6-C7-C8 -79°, 0.6
- 3: Si1-C2-C3-S4 -94°; C2-C3-O5-C6 -177°; C3-O5-C6-C7 177°; O5-C6-C7-C8 76°, 1.0
- 4: Si1-C2-C3-S4 92°; C2-C3-O5-C6 179°; C3-O5-C6-C7 87°; O5-C6-C7-C8 63°, 2.3
- 5: Si1-C2-C3-S4 90°; C2-C3-O5-C6 -13°; C3-O5-C6-C7 -71°; O5-C6-C7-C8 -29°, 29.6

## [SiH3]CC(=S)OCc1ccco1

- 1: Si1-C2-C3-S4 -89°; C2-C3-O5-C6 -172°; C3-O5-C6-C7 85°; O5-C6-C7-C8 -99°, 0.0
- 2: Si1-C2-C3-S4 89°; C2-C3-O5-C6 176°; C3-O5-C6-C7 -180°; O5-C6-C7-C8 -108°, 1.4
- 3: Si1-C2-C3-S4 -87°; C2-C3-O5-C6 -180°; C3-O5-C6-C7 -87°; O5-C6-C7-C8 98°, 1.7
- 4: Si1-C2-C3-S4 -88°; C2-C3-O5-C6 -177°; C3-O5-C6-C7 178°; O5-C6-C7-C8 -6°, 6.9
- 5: Si1-C2-C3-S4 83°; C2-C3-O5-C6 177°; C3-O5-C6-C7 175°; O5-C6-C7-C8 -29°, 8.3

## [SiH3]COC(=S)C[C@H]1CO1

- 1: Si1-C2-O3-C4 179°; C2-O3-C4-S5 0°; O3-C4-C6-C7 -98°; C4-C6-C7-C8 91°, 0.0
- 2: Si1-C2-O3-C4 -178°; C2-O3-C4-S5 0°; O3-C4-C6-C7 -77°; C4-C6-C7-C8 92°, 0.4
- 3: Si1-C2-O3-C4 -180°; C2-O3-C4-S5 1°; O3-C4-C6-C7 101°; C4-C6-C7-C8 -147°, 0.6
- 4: Si1-C2-O3-C4 -88°; C2-O3-C4-S5 -3°; O3-C4-C6-C7 -92°; C4-C6-C7-C8 88°, 0.7
- 5: Si1-C2-O3-C4 -88°; C2-O3-C4-S5 0°; O3-C4-C6-C7 76°; C4-C6-C7-C8 91°, 1.6

## C#CC[C@H](C)CC(C)=O

- 1: C2-C3-C4-C5 65°; C3-C4-C6-C7 -65°; C4-C6-C7-C8 167°, 0.0
- 2: C2-C3-C4-C5 -176°; C3-C4-C6-C7 -168°; C4-C6-C7-C8 -171°, 2.3
- 3: C2-C3-C4-C5 -62°; C3-C4-C6-C7 -70°; C4-C6-C7-C8 174°, 4.6
- 4: C2-C3-C4-C5 -179°; C3-C4-C6-C7 58°; C4-C6-C7-C8 -173°, 5.3

## C#CC[C@H](C)CC1CC1

- 1: C2-C3-C4-C5 63°; C3-C4-C6-C7 -60°; C4-C6-C7-C8 161°, 0.0
- 2: C2-C3-C4-C5 66°; C3-C4-C6-C7 -57°; C4-C6-C7-C8 -78°, 1.7
- 3: C2-C3-C4-C5 -62°; C3-C4-C6-C7 -174°; C4-C6-C7-C8 148°, 3.0
- 4: C2-C3-C4-C5 -62°; C3-C4-C6-C7 -62°; C4-C6-C7-C8 164°, 3.0
- 5: C2-C3-C4-C5 63°; C3-C4-C6-C7 -170°; C4-C6-C7-C8 151°, 3.6